Bond dissociation enthalpies (computed, gas phase, 298.15 K, ±2 kJ/mol)

NCNC(=O)NCC=O:

bond  radicals formed           bond dissociation enthalpy (kJ/mol)
N-H   NCNC(=O)[N]CC=O + [H]     436
N-H   NC[N]C(=O)NCC=O + [H]     428
N-H   [NH]CNC(=O)NCC=O + [H]    420
C-N   [NH]CN + O=[C]NCC=O       392
C-N   NCN[C]=O + [NH]CC=O       392
C-H   N[CH]NC(=O)NCC=O + [H]    382
C-H   NCNC(=O)NC[C]=O + [H]     374
C-N   [CH2]N + [NH]C(=O)NCC=O   362
C-N   [NH]C(=O)NCN + [CH2]C=O   346
C-N   [NH2] + [CH2]NC(=O)NCC=O  342
C-H   NCNC(=O)N[CH]C=O + [H]    325
C-C   [CH2]NC(=O)NCN + [CH]=O   320

NCNC(=O)NCS:

bond  radicals formed         bond dissociation enthalpy (kJ/mol)
N-H   NC[N]C(=O)NCS + [H]     432
N-H   [NH]CNC(=O)NCS + [H]    425
N-H   NCNC(=O)[N]CS + [H]     423
C-N   [NH]CN + O=[C]NCS       401
C-N   NCN[C]=O + [NH]CS       395
C-H   N[CH]NC(=O)NCS + [H]    387
C-H   NCNC(=O)N[CH]S + [H]    386
S-H   NCNC(=O)NC[S] + [H]     368
C-N   [CH2]N + [NH]C(=O)NCS   367
C-N   [NH]C(=O)NCN + [CH2]S   357
C-N   [NH2] + [CH2]NC(=O)NCS  347
C-S   [CH2]NC(=O)NCN + [SH]   291